Proton affinities, calculated (isolated molecules, 298.15 K, ±0.02 eV)

COc1cccc(C(=O)NCC(C)C)c1:

ion formed,atom,proton affinity (eV)
COc1cccc(C(=[OH+])NCC(C)C)c1,O,9.615
C[OH+]c1cccc(C(=O)NCC(C)C)c1,O,8.155

CC(C)C(=O)C=CC(N)O:

ion formed,atom,proton affinity (eV)
CC(C)C(=O)C=CC([NH3+])O,N,9.678

COC1CC(C2CC2)C(=O)O1:

ion formed,atom,proton affinity (eV)
COC1CC(C2CC2)C(=[OH+])O1,O,8.988
C[OH+]C1CC(C2CC2)C(=O)O1,O,8.114

Cn1c(N)nnc1O:

ion formed,atom,proton affinity (eV)
Cn1c(O)n[nH+]c1N,N,10.034
Cn1c(N)n[nH+]c1O,N,9.833
Cn1c(N)nnc1[OH2+],O,7.055

CC(=O)NCCC(N)CCc1ccccc1:

ion formed,atom,proton affinity (eV)
CC(=O)NCCC([NH3+])CCc1ccccc1,N,10.531